# Conformers, calculated (isolated molecules, atoms numbered as in the SMILES, hydrogens last, machine-learned potential, ±0.4 kJ/mol)

## N#C/C=C\C=C/c1ccc(F)cc1

conformer: shape, ΔE (kJ/mol)
1: C3-C4-C5-C6 180°; C5-C6-C7-C8 90°, 0.0
2: C3-C4-C5-C6 -51°; C5-C6-C7-C8 -40°, 11.4

## N#C/C=C\C=C\c1ccc(F)cc1

1: C3-C4-C5-C6 180°; C5-C6-C7-C8 180°, 0.0
2: C3-C4-C5-C6 -6°; C5-C6-C7-C8 1°, 15.3

## COC(=O)[C@@H]1CCC[C@@H](F)N1

1: C1-O2-C3-O4 1°; O2-C3-C5-C6 -42°; C3 on C5 equatorial; F10 on C9 axial, 0.0
2: C1-O2-C3-O4 -1°; O2-C3-C5-C6 -78°; C3 on C5 equatorial; F10 on C9 axial, 15.6
3: C1-O2-C3-O4 0°; O2-C3-C5-C6 158°; C3 on C5 axial; F10 on C9 equatorial, 19.8
4: C1-O2-C3-O4 0°; O2-C3-C5-C6 -48°, 20.4
5: C1-O2-C3-O4 3°; O2-C3-C5-C6 -177°, 22.5

## CCOC(=O)[C@@H]1CN[C@@H](COc2cncnn2)O[C@@]1(NO)N(C)C

1: C1-C2-O3-C4 81°; C2-O3-C4-O5 7°; O3-C4-C6-C7 -132°; N8-C9-C10-O11 -60°; C9-C10-O11-C12 92°; C4 on C6 equatorial; C10 on C9 equatorial; N20 on C19 axial; N22 on C19 equatorial; hydrogen bond O21-H···O5 1.94 Å, 0.0
2: C1-C2-O3-C4 82°; C2-O3-C4-O5 7°; O3-C4-C6-C7 -131°; N8-C9-C10-O11 -71°; C9-C10-O11-C12 179°; C4 on C6 equatorial; C10 on C9 equatorial; N20 on C19 axial; N22 on C19 equatorial; hydrogen bond O21-H···O5 1.94 Å, 5.6
3: C1-C2-O3-C4 -180°; C2-O3-C4-O5 0°; O3-C4-C6-C7 -105°; N8-C9-C10-O11 -71°; C9-C10-O11-C12 178°; C4 on C6 equatorial; C10 on C9 equatorial; N20 on C19 axial; N22 on C19 equatorial; hydrogen bond N20-H···O5 2.09 Å, 7.4
4: C1-C2-O3-C4 -177°; C2-O3-C4-O5 -8°; O3-C4-C6-C7 21°; N8-C9-C10-O11 58°; C9-C10-O11-C12 93°; C4 on C6 equatorial; C10 on C9 equatorial; N20 on C19 axial; N22 on C19 equatorial; hydrogen bond O21-H···N22 2.09 Å, 8.2
5: C1-C2-O3-C4 177°; C2-O3-C4-O5 4°; O3-C4-C6-C7 -135°; N8-C9-C10-O11 -65°; C9-C10-O11-C12 179°; C4 on C6 equatorial; C10 on C9 equatorial; N20 on C19 axial; N22 on C19 equatorial; hydrogen bond O21-H···O5 1.95 Å, 11.4

## CCOC(=O)[C@@H]1CN[C@@H](COc2cncnn2)O[C@]1(NO)N(C)C

1: C1-C2-O3-C4 179°; C2-O3-C4-O5 2°; O3-C4-C6-C7 -136°; N8-C9-C10-O11 -62°; C9-C10-O11-C12 -77°; C4 on C6 axial; C10 on C9 axial; N20 on C19 axial; N22 on C19 equatorial; hydrogen bond N8-H···O5 2.24 Å; hydrogen bond O21-H···N22 2.03 Å, 0.0
2: C1-C2-O3-C4 81°; C2-O3-C4-O5 8°; O3-C4-C6-C7 -132°; N8-C9-C10-O11 44°; C9-C10-O11-C12 103°; hydrogen bond O21-H···N17 2.29 Å, 5.1
3: C1-C2-O3-C4 179°; C2-O3-C4-O5 5°; O3-C4-C6-C7 -144°; N8-C9-C10-O11 56°; C9-C10-O11-C12 176°; C4 on C6 equatorial; C10 on C9 equatorial; N20 on C19 equatorial; N22 on C19 axial, 8.3
4: C1-C2-O3-C4 176°; C2-O3-C4-O5 6°; O3-C4-C6-C7 -131°; N8-C9-C10-O11 177°; C9-C10-O11-C12 78°; hydrogen bond N8-H···O21 2.21 Å, 12.3
5: C1-C2-O3-C4 -178°; C2-O3-C4-O5 -3°; O3-C4-C6-C7 28°; N8-C9-C10-O11 -169°; C9-C10-O11-C12 -175°; C4 on C6 equatorial; C10 on C9 equatorial; N20 on C19 equatorial; N22 on C19 axial, 13.9

## CCOC(=O)[C@@H]1CN[C@H](COc2cncnn2)O[C@@]1(NO)N(C)C

1: C1-C2-O3-C4 -84°; C2-O3-C4-O5 3°; O3-C4-C6-C7 -131°; N8-C9-C10-O11 -55°; C9-C10-O11-C12 179°; hydrogen bond O21-H···O5 2.01 Å, 0.0
2: C1-C2-O3-C4 83°; C2-O3-C4-O5 -1°; O3-C4-C6-C7 -56°; N8-C9-C10-O11 63°; C9-C10-O11-C12 179°; C4 on C6 axial; C10 on C9 equatorial; N20 on C19 equatorial; N22 on C19 axial; hydrogen bond N20-H···O5 2.00 Å, 10.2
3: C1-C2-O3-C4 177°; C2-O3-C4-O5 4°; O3-C4-C6-C7 -131°; N8-C9-C10-O11 67°; C9-C10-O11-C12 80°; hydrogen bond O21-H···O5 1.91 Å, 12.9
4: C1-C2-O3-C4 -166°; C2-O3-C4-O5 -8°; O3-C4-C6-C7 43°; N8-C9-C10-O11 -176°; C9-C10-O11-C12 96°; C4 on C6 axial; C10 on C9 equatorial; N20 on C19 equatorial; N22 on C19 axial; hydrogen bond O21-H···O5 2.13 Å, 16.4
5: C1-C2-O3-C4 -81°; C2-O3-C4-O5 -3°; O3-C4-C6-C7 72°; N8-C9-C10-O11 66°; C9-C10-O11-C12 78°, 18.5